# Acidities (computed, gas phase, 298.15 K, from a machine-learned potential, ±0.5 kcal/mol)

## N#CCSCCl

| ion formed | atom | deprotonation enthalpy (kcal/mol) |
| --- | --- | --- |
| N#C[CH-]SCCl | C | 349.8 |

## C#CC1COC(CO)C1

| ion formed | atom | deprotonation enthalpy (kcal/mol) |
| --- | --- | --- |
| C#CC1COC(C[O-])C1 | O | 368.9 |
| [C-]#CC1COC(CO)C1 | C | 373.2 |

## C#CCCC[N+](C)(C)[O-]

| ion formed | atom | deprotonation enthalpy (kcal/mol) |
| --- | --- | --- |
| [C-]#CCCC[N+](C)(C)[O-] | C | 372.2 |

## OC(O)COC(F)(F)F

| ion formed | atom | deprotonation enthalpy (kcal/mol) |
| --- | --- | --- |
| [O-]C(O)COC(F)(F)F | O | 352.0 |

## CS(=O)(=O)CC=NO

| ion formed | atom | deprotonation enthalpy (kcal/mol) |
| --- | --- | --- |
| CS(=O)(=O)CC=N[O-] | O | 343.1 |
| CS(=O)(=O)[CH-]C=NO | C | 344.4 |
| [CH2-]S(=O)(=O)CC=NO | C | 361.8 |